**Enthalpies of homolysis of COC(=O)CCC(CC=O)C(=O)O (computed, isolated molecules, 298.15 K, some bonds left out, machine-learned potential, ±0.6 kcal/mol)**

bond: radicals formed; enthalpy of homolysis (kcal/mol)
- C-C: COC(=O)CC[CH]C(=O)O + [CH2]C=O; 76.5
- C-C: [CH2]CC(=O)OC + O=CC[CH]C(=O)O; 84.2
- C-C: [CH2]C(CCC(=O)OC)C(=O)O + formyl radical, [CH]=O; 84.6
- C-C: [CH2]C(=O)OC + [CH2]C(CC=O)C(=O)O; 86.9
- C-O: methyl radical, [CH3] + [O]C(=O)CCC(CC=O)C(=O)O; 88.7
- C-H: COC(=O)CCC(C[C]=O)C(=O)O + hydrogen atom, [H]; 90.1
- C-C: COC(=O)CC[CH]CC=O + O=[C]O; 92.0
- C-H: COC(=O)CC[C](CC=O)C(=O)O + hydrogen atom, [H]; 93.6
- C-H: COC(=O)CCC([CH]C=O)C(=O)O + hydrogen atom, [H]; 94.4
- C-H: COC(=O)[CH]CC(CC=O)C(=O)O + hydrogen atom, [H]; 95.4
- C-C: CO[C]=O + [CH2]CC(CC=O)C(=O)O; 95.4
- C-H: COC(=O)C[CH]C(CC=O)C(=O)O + hydrogen atom, [H]; 99.8
- C-O: methoxy radical, C[O] + O=[C]CCC(CC=O)C(=O)O; 101.2
- O-H: COC(=O)CCC(CC=O)C([O])=O + hydrogen atom, [H]; 110.0
- C-O: COC(=O)CCC([C]=O)CC=O + hydroxyl radical, [OH]; 110.2